Heats of reaction, computed (gas phase, 298.15 K, ±0.03 eV)

reaction: heat of reaction (eV) | ΔG (eV)
CC(C)C1COC(N)C1 + chlorine (ClCl) = CC(C)(Cl)C1COC(N)C1 + hydrogen chloride (Cl): -1.423 | -1.378